**Conformers, computed (isolated molecules, atoms numbered as in the SMILES, hydrogens last, ±0.4 kJ/mol)**

**NC(=O)[C@H](C=O)CCF**

conformer,shape,energy above the lowest (kJ/mol)
1,H10-N1-C2-O3 -7°; N1-C2-C4-C5 -29°; C2-C4-C5-O6 23°; C2-C4-C7-C8 64°; C4-C7-C8-F9 58°; hydrogen bond N1-H···O6 1.94 Å,0.0
2,H10-N1-C2-O3 -162°; N1-C2-C4-C5 -56°; C2-C4-C5-O6 52°; C2-C4-C7-C8 -75°; C4-C7-C8-F9 -63°; hydrogen bond N1-H···O6 2.11 Å,2.0
3,H10-N1-C2-O3 -8°; N1-C2-C4-C5 -53°; C2-C4-C5-O6 67°; C2-C4-C7-C8 -160°; C4-C7-C8-F9 -58°; hydrogen bond N1-H···O6 2.14 Å,4.0
4,H10-N1-C2-O3 7°; N1-C2-C4-C5 -143°; C2-C4-C5-O6 -137°; C2-C4-C7-C8 -56°; C4-C7-C8-F9 -51°,6.8
5,H10-N1-C2-O3 172°; N1-C2-C4-C5 -168°; C2-C4-C5-O6 -139°; C2-C4-C7-C8 -108°; C4-C7-C8-F9 59°,7.6

**NC(=O)[C@H](C=O)CCO**

conformer,shape,energy above the lowest (kJ/mol)
1,H10-N1-C2-O3 -168°; N1-C2-C4-C5 -27°; C2-C4-C5-O6 23°; C2-C4-C7-C8 63°; C4-C7-C8-O9 58°; hydrogen bond N1-H···O6 1.92 Å,0.0
2,H10-N1-C2-O3 -161°; N1-C2-C4-C5 -55°; C2-C4-C5-O6 49°; C2-C4-C7-C8 -76°; C4-C7-C8-O9 -62°; hydrogen bond N1-H···O6 2.10 Å,4.8
3,H10-N1-C2-O3 171°; N1-C2-C4-C5 -169°; C2-C4-C5-O6 -139°; C2-C4-C7-C8 -109°; C4-C7-C8-O9 61°; hydrogen bond N1-H···O9 2.00 Å,5.2
4,H10-N1-C2-O3 9°; N1-C2-C4-C5 -147°; C2-C4-C5-O6 -142°; C2-C4-C7-C8 -56°; C4-C7-C8-O9 -49°; hydrogen bond N1-H···O9 2.21 Å,6.1
5,H10-N1-C2-O3 166°; N1-C2-C4-C5 -148°; C2-C4-C5-O6 -138°; C2-C4-C7-C8 -56°; C4-C7-C8-O9 -50°; hydrogen bond N1-H···O9 2.22 Å,6.5

**NC(=O)[C@H](C=O)CS**

conformer,shape,energy above the lowest (kJ/mol)
1,H9-N1-C2-O3 -8°; N1-C2-C4-C5 -40°; C2-C4-C5-O6 40°; C2-C4-C7-S8 69°; C4-C7-S8-H15 -70°; hydrogen bond N1-H···O6 2.00 Å,0.0
2,H9-N1-C2-O3 -10°; N1-C2-C4-C5 -58°; C2-C4-C5-O6 57°; C2-C4-C7-S8 -73°; C4-C7-S8-H15 68°; hydrogen bond N1-H···O6 2.15 Å,6.3
3,H9-N1-C2-O3 -6°; N1-C2-C4-C5 -21°; C2-C4-C5-O6 19°; C2-C4-C7-S8 68°; C4-C7-S8-H15 79°; hydrogen bond N1-H···O6 1.95 Å,10.0
4,H9-N1-C2-O3 -166°; N1-C2-C4-C5 -58°; C2-C4-C5-O6 66°; C2-C4-C7-S8 -170°; C4-C7-S8-H15 -168°; hydrogen bond N1-H···O6 2.19 Å,10.6
5,H9-N1-C2-O3 173°; N1-C2-C4-C5 37°; C2-C4-C5-O6 -46°; C2-C4-C7-S8 -173°; C4-C7-S8-H15 -77°; hydrogen bond N1-H···O6 2.03 Å,13.4